Conformers, calculated (gas phase, atoms numbered as in the SMILES, hydrogens last, ±0.4 kJ/mol)

**Cc1cccc(C=O)c1C(F)(F)F**

| conformer | shape | relative energy (kJ/mol) |
| --- | --- | --- |
| 1 | C5-C6-C7-O8 -1°; C6-C9-C10-F11 59° | 0.0 |
| 2 | C5-C6-C7-O8 144°; C6-C9-C10-F11 92° | 11.8 |

**Cc1ccc(CC(=O)C(=O)CC(N)=O)cc1**

| conformer | shape | relative energy (kJ/mol) |
| --- | --- | --- |
| 1 | C4-C5-C6-C7 85°; C5-C6-C7-O8 -98°; C6-C7-C9-O10 23°; C7-C9-C11-C12 76°; C9-C11-C12-N13 -78°; hydrogen bond N13-H···O8 2.20 Å | 0.0 |
| 2 | C4-C5-C6-C7 97°; C5-C6-C7-O8 104°; C6-C7-C9-O10 -22°; C7-C9-C11-C12 91°; C9-C11-C12-N13 -66°; hydrogen bond N13-H···O8 2.08 Å | 1.1 |
| 3 | C4-C5-C6-C7 -104°; C5-C6-C7-O8 -107°; C6-C7-C9-O10 27°; C7-C9-C11-C12 -172°; C9-C11-C12-N13 -8°; hydrogen bond N13-H···O10 1.97 Å | 1.9 |
| 4 | C4-C5-C6-C7 100°; C5-C6-C7-O8 106°; C6-C7-C9-O10 -30°; C7-C9-C11-C12 -170°; C9-C11-C12-N13 -25°; hydrogen bond N13-H···O10 1.99 Å | 1.9 |
| 5 | C4-C5-C6-C7 76°; C5-C6-C7-O8 -107°; C6-C7-C9-O10 25°; C7-C9-C11-C12 163°; C9-C11-C12-N13 30°; hydrogen bond N13-H···O10 2.00 Å | 1.9 |

**Nc1n[nH]c(C(=O)F)n1**

| conformer | shape | relative energy (kJ/mol) |
| --- | --- | --- |
| 1 | H10-N1-C2-N3 25°; N4-C5-C6-O7 0° | 0.0 |
| 2 | H10-N1-C2-N3 158°; N4-C5-C6-O7 -179° | 4.2 |

**c1cc(C[C@@H]2C[C@@H]3[C@H]4CCCC[C@@H]4N[C@@H]3C2)nnn1**

| conformer | shape | relative energy (kJ/mol) |
| --- | --- | --- |
| 1 | C2-C3-C4-C5 105°; C3-C4-C5-C6 -63°; C7 on C8 equatorial; N14 on C13 equatorial | 0.0 |
| 2 | C2-C3-C4-C5 -81°; C3-C4-C5-C6 -63°; C7 on C8 equatorial; N14 on C13 equatorial | 1.5 |
| 3 | C2-C3-C4-C5 76°; C3-C4-C5-C6 -178°; C7 on C8 equatorial; N14 on C13 equatorial | 2.8 |
| 4 | C2-C3-C4-C5 86°; C3-C4-C5-C6 58°; C7 on C8 equatorial; N14 on C13 equatorial | 2.8 |
| 5 | C2-C3-C4-C5 -79°; C3-C4-C5-C6 -62°; C7 on C8 equatorial; N14 on C13 equatorial | 5.0 |

**NCc1cccc(/C=C/C=O)c1**

| conformer | shape | relative energy (kJ/mol) |
| --- | --- | --- |
| 1 | H13-N1-C2-C3 174°; N1-C2-C3-C4 148°; C6-C7-C8-C9 180°; C8-C9-C10-O11 -180° | 0.0 |
| 2 | H13-N1-C2-C3 66°; N1-C2-C3-C4 47°; C6-C7-C8-C9 -177°; C8-C9-C10-O11 -180° | 0.1 |
| 3 | H13-N1-C2-C3 67°; N1-C2-C3-C4 40°; C6-C7-C8-C9 3°; C8-C9-C10-O11 179° | 0.6 |
| 4 | H13-N1-C2-C3 -58°; N1-C2-C3-C4 90°; C6-C7-C8-C9 -1°; C8-C9-C10-O11 180° | 1.8 |

**NCc1cccc(/C=C\C=O)c1**

| conformer | shape | relative energy (kJ/mol) |
| --- | --- | --- |
| 1 | H13-N1-C2-C3 -173°; N1-C2-C3-C4 -140°; C6-C7-C8-C9 142°; C8-C9-C10-O11 175° | 0.0 |
| 2 | H13-N1-C2-C3 -173°; N1-C2-C3-C4 35°; C6-C7-C8-C9 142°; C8-C9-C10-O11 173° | 0.3 |
| 3 | H13-N1-C2-C3 175°; N1-C2-C3-C4 -39°; C6-C7-C8-C9 141°; C8-C9-C10-O11 172° | 0.3 |
| 4 | H13-N1-C2-C3 -66°; N1-C2-C3-C4 -45°; C6-C7-C8-C9 142°; C8-C9-C10-O11 172° | 0.4 |
| 5 | H13-N1-C2-C3 61°; N1-C2-C3-C4 110°; C6-C7-C8-C9 -161°; C8-C9-C10-O11 -14° | 10.6 |